Geometry of C[C@@H](Br)O[C@@H]1[C@@H](CN)NCC[C@H]1C(=O)O[C@H](N)NC(C)(C)C, C14H29BrN4O3 (calculated, gas phase, Å, at the energy minimum)

51
C[C@@H](Br)O[C@@H]1[C@@H](CN)NCC[C@H]1C(=O)O[C@H](N)NC(C)(C)C
C 3.001 3.648 3.338
C 2.505 2.860 2.159
Br 4.089 2.142 1.158
O 1.707 1.836 2.590
C 0.930 1.203 1.555
C -0.428 1.904 1.473
C -1.227 1.528 0.220
N -2.437 2.315 0.036
N -1.249 1.698 2.666
C -1.381 0.287 3.036
C -0.045 -0.430 3.203
C 0.831 -0.268 1.964
C 0.370 -1.148 0.819
O -0.519 -1.964 0.888
O 1.096 -0.929 -0.284
C 0.813 -1.793 -1.439
N 1.903 -1.750 -2.336
N -0.375 -1.266 -2.049
C -1.012 -2.056 -3.133
C -2.464 -1.594 -3.159
C -0.960 -3.562 -2.877
C -0.364 -1.731 -4.475
H 3.525 2.990 4.026
H 3.675 4.436 3.013
H 2.146 4.090 3.850
H 2.022 3.476 1.400
H 1.472 1.286 0.611
H -0.230 2.979 1.409
H -0.596 1.628 -0.664
H -1.522 0.479 0.271
H -2.927 2.356 0.922
H -2.195 3.270 -0.199
H -0.827 2.199 3.438
H -1.951 0.239 3.963
H -1.975 -0.219 2.275
H 0.491 -0.004 4.053
H -0.209 -1.488 3.401
H 1.854 -0.589 2.179
H 0.714 -2.801 -1.029
H 2.755 -2.062 -1.894
H 2.026 -0.809 -2.687
H -1.060 -1.177 -1.308
H -2.971 -1.851 -2.227
H -2.999 -2.072 -3.979
H -2.515 -0.513 -3.293
H -1.381 -3.804 -1.900
H -1.537 -4.087 -3.638
H 0.064 -3.934 -2.921
H -0.909 -2.232 -5.276
H -0.395 -0.657 -4.653
H 0.671 -2.062 -4.500

Rotational constants (GHz): 0.310, 0.134, 0.111